Calculated enthalpies of isomers (isolated molecules, 298.15 K):

C12H9BrO2 (±0.7 kcal/mol):

isomer	relative enthalpy (kcal/mol)
CC(=O)Oc1cccc2ccc(Br)cc12	0.0
COC(=O)c1cccc2ccc(Br)cc12	1.9

C12H15NO3 (±0.3 kcal/mol):

isomer	relative enthalpy (kcal/mol)
CN(C)[C@H](O)/C=C/C(=O)Oc1ccccc1	0.0
CN(C)[C@H](O)/C=C\C(=O)Oc1ccccc1	0.4